Proton affinities, calculated (isolated molecules, 298.15 K, ±0.5 kcal/mol):

**CC(=S)OCc1ccc(Cl)cc1**

ion formed: atom, proton affinity (kcal/mol)
CC(=[SH+])OCc1ccc(Cl)cc1: S, 205.0
CC(=S)[OH+]Cc1ccc(Cl)cc1: O, 181.6

**CC(=S)OCc1ccc(F)cc1**

CC(=[SH+])OCc1ccc(F)cc1: S, 205.9
CC(=S)[OH+]Cc1ccc(F)cc1: O, 181.9

**CC(=S)OCc1ccc(N)cc1**

CC(=[SH+])OCc1ccc(N)cc1: S, 212.2
CC(=S)OCc1ccc([NH3+])cc1: N, 210.1

**CC(C)(C)CC(=S)OCC(=O)O**

CC(C)(C)CC(=[SH+])OCC(=O)O: S, 202.1
CC(C)(C)CC(=S)OCC(O)=[OH+]: O, 197.6
CC(C)(C)CC(=S)[OH+]CC(=O)O: O, 183.1

**CC(C)(C)CC(=S)OCC1CCC1**

CC(C)(C)CC(=[SH+])OCC1CCC1: S, 211.6
CC(C)(C)CC(=S)[OH+]CC1CCC1: O, 187.1

**CC(C)(C)CC(=S)OCCCl**

CC(C)(C)CC(=[SH+])OCCCl: S, 206.4
CC(C)(C)CC(=S)[OH+]CCCl: O, 181.1

**CC(C)(C)COC(=S)CCO**

CC(C)(C)COC(=[SH+])CCO: S, 211.6
CC(C)(C)C[OH+]C(=S)CCO: O, 196.7

**CC(C)CC(=S)OCOC(F)(F)F**

CC(C)CC(=[SH+])OCOC(F)(F)F: S, 200.9

**CC(C)CC(=S)OCc1ccc(C#N)cc1**

CC(C)CC(=[SH+])OCc1ccc(C#N)cc1: S, 204.6
CC(C)CC(=S)OCc1ccc(C#[NH+])cc1: N, 196.5
CC(C)CC(=S)[OH+]Cc1ccc(C#N)cc1: O, 178.6

**CCC(=S)OCCC(=O)O**

CCC(=[SH+])OCCC(=O)O: S, 208.1
CCC(=S)OCCC(O)=[OH+]: O, 203.4

**CCC(=S)OCCc1ccccc1**

CCC(=[SH+])OCCc1ccccc1: S, 211.1
CCC(=S)[OH+]CCc1ccccc1: O, 187.7

**CCCC(=S)OCC(=O)O**

CCCC(=[SH+])OCC(=O)O: S, 202.9
CCCC(=S)OCC(O)=[OH+]: O, 196.5
CCCC(=S)[OH+]CC(=O)O: O, 179.8